**Geometry, calculated (isolated molecules, Å, at the energy minimum)**

49
C15H26BNO2S3Si
C 1.5666 0.1975 1.5825
H 1.3762 4.9744 3.8262
H -2.3812 3.0065 3.4515
C -1.0000 4.1161 0.7047
C 0.9443 5.1528 2.8404
C -1.6403 3.7694 3.6925
H -0.6166 -2.3110 -4.5498
H 1.7608 5.1772 2.1182
H -1.2300 3.5364 4.6765
C -1.5131 -3.6181 -0.8347
C -0.0745 -3.2077 -4.2596
C 0.8575 1.3958 1.2708
Si -0.2927 3.8271 2.4047
H 0.5761 1.6673 0.2618
H 1.9922 0.6026 -1.5430
H -0.9842 -4.5447 -0.5843
H 2.3275 -0.7271 3.4240
S 1.2034 1.4189 3.7860
H -0.1047 -0.6810 -0.4657
C -0.2722 -2.3191 0.9079
H 0.3207 -3.1902 1.2005
O 1.3683 0.8420 -2.2394
C -0.7442 -2.9085 -1.9400
H -2.4901 -3.9033 -1.2245
O -0.0800 -0.0860 -3.8182
H 2.4692 -1.5961 -2.1769
S 1.6762 -2.7693 -4.0112
C -1.6439 -2.7613 0.4153
H -1.3050 -2.0165 -2.2443
B 0.9000 -0.2643 -2.8887
C 0.6458 -2.4481 -1.4472
C 1.8196 0.0805 2.9235
H -1.7359 3.3536 0.4470
H -2.1642 -3.3117 1.1997
H -0.2992 0.8442 -3.9153
H -0.3622 -1.6775 1.7855
C 0.5749 2.1723 2.3682
H 0.4736 6.1372 2.8541
N -0.7055 -3.7886 -3.1032
S 2.0985 -0.9816 0.3899
H -2.1526 4.7299 3.7647
H -0.0866 -3.9159 -5.0851
H -2.2505 -1.8787 0.1916
H -0.2209 4.1067 -0.0586
C 1.4480 -1.7179 -2.5461
C 0.4659 -1.5765 -0.1956
H 1.2071 -3.3477 -1.1642
H -0.2271 -4.6475 -2.8532
H -1.4951 5.0875 0.6611

Structure: C[Si](C)(C)c1cc(S[C@@H]2CCC[C@@H]3NCS[C@@H](B(O)O)[C@H]32)cs1